Conformers of N#C[C@@H]1CNC[C@H]1Nc1nccn1CSc1ccnnc1 (calculated, isolated molecules, atoms numbered as in the SMILES, hydrogens last, ±0.4 kJ/mol):

| conformer | shape | relative energy (kJ/mol) |
| --- | --- | --- |
| 1 | C6-C7-N8-C9 -177°; C7-N8-C9-N10 2°; C12-N13-C14-S15 69°; N13-C14-S15-C16 58°; C14-S15-C16-C17 -85° | 0.0 |
| 2 | C6-C7-N8-C9 -168°; C7-N8-C9-N10 -7°; C12-N13-C14-S15 109°; N13-C14-S15-C16 -57°; C14-S15-C16-C17 76° | 6.5 |
| 3 | C6-C7-N8-C9 175°; C7-N8-C9-N10 -91°; C12-N13-C14-S15 91°; N13-C14-S15-C16 -62°; C14-S15-C16-C17 109° | 7.2 |
| 4 | C6-C7-N8-C9 -73°; C7-N8-C9-N10 5°; C12-N13-C14-S15 -109°; N13-C14-S15-C16 54°; C14-S15-C16-C17 -87° | 11.6 |
| 5 | C6-C7-N8-C9 60°; C7-N8-C9-N10 -1°; C12-N13-C14-S15 61°; N13-C14-S15-C16 53°; C14-S15-C16-C17 91° | 12.3 |